## Calculated conformers (isolated molecules, atoms numbered as in the SMILES, hydrogens last, ±0.1 kcal/mol)

### C[C@H](F)CC(F)(F)F

| conformer | shape | relative energy (kcal/mol) |
| --- | --- | --- |
| 1 | C1-C2-C4-C5 -69°; C2-C4-C5-F6 69° | 0.00 |
| 2 | C1-C2-C4-C5 -172°; C2-C4-C5-F6 -65° | 0.11 |
| 3 | C1-C2-C4-C5 47°; C2-C4-C5-F6 50° | 1.25 |

### CN(C)[C@](O)(SCNN)N1CS[C@H](Cl)c2onnc21

| conformer | shape | relative energy (kcal/mol) |
| --- | --- | --- |
| 1 | C1-N2-C4-O5 72°; N2-C4-O5-H26 178°; N2-C4-S6-C7 -78°; C4-S6-C7-N8 88°; S6-C7-N8-N9 -70°; hydrogen bond O5-H···N18 2.04 Å; hydrogen bond N9-H···N2 2.19 Å | 0.00 |
| 2 | C1-N2-C4-O5 -174°; N2-C4-O5-H26 -64°; N2-C4-S6-C7 39°; C4-S6-C7-N8 78°; S6-C7-N8-N9 -67° | 0.29 |
| 3 | C1-N2-C4-O5 67°; N2-C4-O5-H26 -145°; N2-C4-S6-C7 106°; C4-S6-C7-N8 68°; S6-C7-N8-N9 180° | 1.32 |
| 4 | C1-N2-C4-O5 66°; N2-C4-O5-H26 -153°; N2-C4-S6-C7 105°; C4-S6-C7-N8 67°; S6-C7-N8-N9 176° | 1.55 |
| 5 | C1-N2-C4-O5 66°; N2-C4-O5-H26 72°; N2-C4-S6-C7 109°; C4-S6-C7-N8 80°; S6-C7-N8-N9 63° | 3.33 |

### O=C(/C=C(/O)c1cccs1)CCc1ccccc1

| conformer | shape | relative energy (kcal/mol) |
| --- | --- | --- |
| 1 | O1-C2-C3-C4 35°; C3-C4-O5-H20 168°; C3-C4-C6-C7 -40°; O1-C2-C11-C12 -61°; C2-C11-C12-C13 -59° | 0.00 |
| 2 | O1-C2-C3-C4 33°; C3-C4-O5-H20 168°; C3-C4-C6-C7 -40°; O1-C2-C11-C12 -62°; C2-C11-C12-C13 -59° | 0.01 |
| 3 | O1-C2-C3-C4 -144°; C3-C4-O5-H20 -164°; C3-C4-C6-C7 -134°; O1-C2-C11-C12 24°; C2-C11-C12-C13 77° | 0.21 |
| 4 | O1-C2-C3-C4 21°; C3-C4-O5-H20 -167°; C3-C4-C6-C7 47°; O1-C2-C11-C12 -29°; C2-C11-C12-C13 -67° | 0.74 |
| 5 | O1-C2-C3-C4 -46°; C3-C4-O5-H20 -169°; C3-C4-C6-C7 43°; O1-C2-C11-C12 128°; C2-C11-C12-C13 -49° | 1.16 |

### O=C(/C=C(\O)c1cccs1)CCc1ccccc1

| conformer | shape | relative energy (kcal/mol) |
| --- | --- | --- |
| 1 | O1-C2-C3-C4 -4°; C3-C4-O5-H20 -1°; C3-C4-C6-C7 -173°; O1-C2-C11-C12 85°; C2-C11-C12-C13 61°; hydrogen bond O5-H···O1 1.62 Å | 0.00 |
| 2 | O1-C2-C3-C4 -3°; C3-C4-O5-H20 -1°; C3-C4-C6-C7 14°; O1-C2-C11-C12 94°; C2-C11-C12-C13 64°; hydrogen bond O5-H···O1 1.63 Å | 0.20 |
| 3 | O1-C2-C3-C4 1°; C3-C4-O5-H20 0°; C3-C4-C6-C7 -177°; O1-C2-C11-C12 -53°; C2-C11-C12-C13 -64°; hydrogen bond O5-H···O1 1.61 Å | 0.22 |
| 4 | O1-C2-C3-C4 0°; C3-C4-O5-H20 0°; C3-C4-C6-C7 177°; O1-C2-C11-C12 -1°; C2-C11-C12-C13 180°; hydrogen bond O5-H···O1 1.64 Å | 0.72 |
| 5 | O1-C2-C3-C4 0°; C3-C4-O5-H20 0°; C3-C4-C6-C7 -175°; O1-C2-C11-C12 99°; C2-C11-C12-C13 -180°; hydrogen bond O5-H···O1 1.62 Å | 1.28 |

### O=C(Cc1ccc(Cl)cc1)OCBr

| conformer | shape | relative energy (kcal/mol) |
| --- | --- | --- |
| 1 | O1-C2-C3-C4 95°; C2-C3-C4-C5 -88°; O1-C2-O11-C12 -7°; C2-O11-C12-Br13 -85° | 0.00 |
| 2 | O1-C2-C3-C4 96°; C2-C3-C4-C5 -68°; O1-C2-O11-C12 -7°; C2-O11-C12-Br13 -84° | 0.00 |
| 3 | O1-C2-C3-C4 -15°; C2-C3-C4-C5 -113°; O1-C2-O11-C12 -4°; C2-O11-C12-Br13 -84° | 0.38 |
| 4 | O1-C2-C3-C4 -5°; C2-C3-C4-C5 88°; O1-C2-O11-C12 -4°; C2-O11-C12-Br13 -84° | 0.56 |
| 5 | O1-C2-C3-C4 -95°; C2-C3-C4-C5 -95°; O1-C2-O11-C12 2°; C2-O11-C12-Br13 180° | 2.01 |

### O=CC=C=CCOC(F)(F)F

| conformer | shape | relative energy (kcal/mol) |
| --- | --- | --- |
| 1 | O1-C2-C3-C4 -180°; C4-C5-C6-O7 -123°; C5-C6-O7-C8 -178°; C6-O7-C8-F9 60° | 0.00 |
| 2 | O1-C2-C3-C4 179°; C4-C5-C6-O7 -124°; C5-C6-O7-C8 180°; C6-O7-C8-F9 179° | 0.06 |
| 3 | O1-C2-C3-C4 -180°; C4-C5-C6-O7 -121°; C5-C6-O7-C8 94°; C6-O7-C8-F9 -58° | 0.18 |
| 4 | O1-C2-C3-C4 180°; C4-C5-C6-O7 2°; C5-C6-O7-C8 -103°; C6-O7-C8-F9 55° | 0.73 |
| 5 | O1-C2-C3-C4 2°; C4-C5-C6-O7 -124°; C5-C6-O7-C8 94°; C6-O7-C8-F9 -57° | 2.69 |